Bonds broken and formed (calculated, gas phase, 298.15 K, bond dissociation enthalpies in kJ/mol, ±3 kJ/mol)

N#CCNC(=O)NC[N+](=O)[O-] + CCl → CNC(=O)NC[N+](=O)[O-] + N#CCCl: ΔH 11 kJ/mol
  broken: N-C in N#CCNC(=O)NC[N+](=O)[O-] 344, C-Cl in CCl 350
  formed: N-C in CNC(=O)NC[N+](=O)[O-] 386, C-Cl in N#CCCl 297

O=C(Cc1ccc([N+](=O)[O-])cc1)OP(=O)(O)O + [H][H] → O=[N+]([O-])c1ccccc1 + CC(=O)OP(=O)(O)O: ΔH -41 kJ/mol
  broken: C-C in O=C(Cc1ccc([N+](=O)[O-])cc1)OP(=O)(O)O 410, H-H in [H][H] 435
  formed: C-H in O=[N+]([O-])c1ccccc1 474, C-H in CC(=O)OP(=O)(O)O 412